Conformers, computed (gas phase, atoms numbered as in the SMILES, hydrogens last, ±0.4 kJ/mol)

**COC(=O)/C(=N/c1ccc(C(N)=O)cc1)[C@]12CCC[C@H]1CCCN2**

| conformer | shape | energy above the lowest (kJ/mol) |
| --- | --- | --- |
| 1 | C1-O2-C3-O4 2°; O2-C3-C5-N6 49°; C5-N6-C7-C8 -81°; C9-C10-C11-N12 -17°; C10-C11-N12-H30 -24°; C5 on C16 axial; C17 on C16 equatorial; C19 on C20 axial; hydrogen bond N24-H···O4 2.28 Å | 0.00 |
| 2 | C1-O2-C3-O4 2°; O2-C3-C5-N6 50°; C5-N6-C7-C8 -80°; C9-C10-C11-N12 -162°; C10-C11-N12-H30 23°; C5 on C16 axial; C17 on C16 equatorial; C19 on C20 axial; hydrogen bond N24-H···O4 2.30 Å | 0.09 |
| 3 | C1-O2-C3-O4 -2°; O2-C3-C5-N6 -61°; C5-N6-C7-C8 -119°; C9-C10-C11-N12 -162°; C10-C11-N12-H30 171°; C5 on C16 equatorial; C17 on C16 axial; C19 on C20 equatorial | 10.91 |
| 4 | C1-O2-C3-O4 2°; O2-C3-C5-N6 62°; C5-N6-C7-C8 120°; C9-C10-C11-N12 -164°; C10-C11-N12-H30 23°; C5 on C16 equatorial; C17 on C16 axial; C19 on C20 equatorial | 12.45 |
| 5 | C1-O2-C3-O4 2°; O2-C3-C5-N6 62°; C5-N6-C7-C8 -66°; C9-C10-C11-N12 -161°; C10-C11-N12-H30 171°; C5 on C16 equatorial; C17 on C16 axial; C19 on C20 equatorial | 12.70 |

**COC(=O)/C(=N/c1ccc(C(N)=O)cc1)[C@]12CCC[C@@H]1CCCN2**

| conformer | shape | energy above the lowest (kJ/mol) |
| --- | --- | --- |
| 1 | C1-O2-C3-O4 -1°; O2-C3-C5-N6 85°; C5-N6-C7-C8 75°; C9-C10-C11-N12 -165°; C10-C11-N12-H30 23°; C5 on C16 axial; C17 on C16 equatorial; C19 on C20 equatorial | 0.00 |
| 2 | C1-O2-C3-O4 -1°; O2-C3-C5-N6 -85°; C5-N6-C7-C8 71°; C9-C10-C11-N12 163°; C10-C11-N12-H30 -24°; C5 on C16 axial; C17 on C16 equatorial; C19 on C20 equatorial | 13.39 |
| 3 | C1-O2-C3-O4 -1°; O2-C3-C5-N6 -65°; C5-N6-C7-C8 -89°; C9-C10-C11-N12 -163°; C10-C11-N12-H30 172°; C5 on C16 axial; C17 on C16 equatorial; C19 on C20 equatorial; hydrogen bond N24-H···O4 2.20 Å | 14.59 |
| 4 | C1-O2-C3-O4 1°; O2-C3-C5-N6 81°; C5-N6-C7-C8 114°; C9-C10-C11-N12 -165°; C10-C11-N12-H30 172°; C5 on C16 axial; C17 on C16 equatorial; C19 on C20 equatorial | 16.69 |
| 5 | C1-O2-C3-O4 0°; O2-C3-C5-N6 113°; C5-N6-C7-C8 -88°; C9-C10-C11-N12 -17°; C10-C11-N12-H30 -172°; C5 on C16 axial; C17 on C16 equatorial; C19 on C20 equatorial | 21.26 |

**COC(=O)/C(=N\c1ccc(C(N)=O)cc1)[C@]12CCC[C@H]1CCCN2**

| conformer | shape | energy above the lowest (kJ/mol) |
| --- | --- | --- |
| 1 | C1-O2-C3-O4 -3°; O2-C3-C5-N6 -72°; C5-N6-C7-C8 122°; C9-C10-C11-N12 -166°; C10-C11-N12-H30 172°; C5 on C16 axial; C17 on C16 equatorial; C19 on C20 axial | 0.00 |
| 2 | C1-O2-C3-O4 5°; O2-C3-C5-N6 60°; C5-N6-C7-C8 -123°; C9-C10-C11-N12 -161°; C10-C11-N12-H30 172°; C5 on C16 axial; C17 on C16 equatorial; C19 on C20 axial | 1.89 |
| 3 | C1-O2-C3-O4 5°; O2-C3-C5-N6 60°; C5-N6-C7-C8 -124°; C9-C10-C11-N12 -18°; C10-C11-N12-H30 -23°; C5 on C16 axial; C17 on C16 equatorial; C19 on C20 axial | 1.90 |
| 4 | C1-O2-C3-O4 -4°; O2-C3-C5-N6 -62°; C5-N6-C7-C8 123°; C9-C10-C11-N12 161°; C10-C11-N12-H30 -23°; C5 on C16 axial; C17 on C16 equatorial; C19 on C20 axial; hydrogen bond N24-H···O4 2.29 Å | 2.14 |
| 5 | C1-O2-C3-O4 2°; O2-C3-C5-N6 113°; C5-N6-C7-C8 -64°; C9-C10-C11-N12 -19°; C10-C11-N12-H30 -24°; C5 on C16 axial; C17 on C16 equatorial; C19 on C20 axial | 10.54 |

**COC(=O)/C(=N\c1ccc(C(N)=O)cc1)[C@]12CCC[C@@H]1CCCN2**

| conformer | shape | energy above the lowest (kJ/mol) |
| --- | --- | --- |
| 1 | C1-O2-C3-O4 -5°; O2-C3-C5-N6 -64°; C5-N6-C7-C8 -59°; C9-C10-C11-N12 -19°; C10-C11-N12-H30 -23°; C5 on C16 axial; C17 on C16 equatorial; C19 on C20 equatorial | 0.00 |
| 2 | C1-O2-C3-O4 -5°; O2-C3-C5-N6 -63°; C5-N6-C7-C8 123°; C9-C10-C11-N12 19°; C10-C11-N12-H30 172°; C5 on C16 axial; C17 on C16 equatorial; C19 on C20 equatorial; hydrogen bond N24-H···O4 2.29 Å | 0.04 |
| 3 | C1-O2-C3-O4 4°; O2-C3-C5-N6 -112°; C5-N6-C7-C8 -124°; C9-C10-C11-N12 163°; C10-C11-N12-H30 -171°; C5 on C16 axial; C17 on C16 equatorial; C19 on C20 equatorial | 2.92 |
| 4 | C1-O2-C3-O4 1°; O2-C3-C5-N6 118°; C5-N6-C7-C8 -62°; C9-C10-C11-N12 18°; C10-C11-N12-H30 23°; C5 on C16 axial; C17 on C16 equatorial; C19 on C20 equatorial | 8.18 |